Conformers (calculated, isolated molecules, atoms numbered as in the SMILES, hydrogens last, ±0.4 kJ/mol)

**CNc1cn(/C=N\c2cccs2)cn1**

| conformer | shape | energy above the lowest (kJ/mol) |
| --- | --- | --- |
| 1 | C1-N2-C3-C4 -17°; C4-N5-C6-N7 -2°; C6-N7-C8-C9 -89° | 0.0 |
| 2 | C1-N2-C3-C4 -17°; C4-N5-C6-N7 175°; C6-N7-C8-C9 99° | 5.1 |
| 3 | C1-N2-C3-C4 18°; C4-N5-C6-N7 178°; C6-N7-C8-C9 96° | 5.1 |
| 4 | C1-N2-C3-C4 151°; C4-N5-C6-N7 -2°; C6-N7-C8-C9 -88° | 8.3 |
| 5 | C1-N2-C3-C4 153°; C4-N5-C6-N7 -178°; C6-N7-C8-C9 -94° | 12.9 |

**CNc1cn[nH]c1C[C@H]1CCC[C@H]2CCC[C@H]21**

| conformer | shape | energy above the lowest (kJ/mol) |
| --- | --- | --- |
| 1 | C1-N2-C3-C4 -97°; N6-C7-C8-C9 -57°; C7-C8-C9-C10 178°; C8 on C9 equatorial; C14 on C13 equatorial; C16 on C17 axial | 0.0 |
| 2 | C1-N2-C3-C4 -71°; N6-C7-C8-C9 114°; C7-C8-C9-C10 177°; C8 on C9 equatorial; C14 on C13 equatorial; C16 on C17 axial | 1.2 |
| 3 | C1-N2-C3-C4 8°; N6-C7-C8-C9 -101°; C7-C8-C9-C10 64°; C8 on C9 equatorial; C14 on C13 equatorial; C16 on C17 axial | 1.5 |
| 4 | C1-N2-C3-C4 -125°; N6-C7-C8-C9 -120°; C7-C8-C9-C10 64°; C8 on C9 equatorial; C14 on C13 equatorial; C16 on C17 axial | 2.4 |
| 5 | C1-N2-C3-C4 -84°; N6-C7-C8-C9 62°; C7-C8-C9-C10 -71°; C8 on C9 equatorial; C14 on C13 equatorial; C16 on C17 axial | 10.0 |

**CNc1cn[nH]c1C[C@H]1CCC[C@H]2CCC[C@@H]21**

| conformer | shape | energy above the lowest (kJ/mol) |
| --- | --- | --- |
| 1 | C1-N2-C3-C4 9°; N6-C7-C8-C9 -100°; C7-C8-C9-C10 62°; C8 on C9 equatorial; C14 on C13 equatorial; C16 on C17 equatorial | 0.0 |
| 2 | C1-N2-C3-C4 -120°; N6-C7-C8-C9 -121°; C7-C8-C9-C10 62°; C8 on C9 equatorial; C14 on C13 equatorial; C16 on C17 equatorial | 0.6 |
| 3 | C1-N2-C3-C4 -129°; N6-C7-C8-C9 -95°; C7-C8-C9-C10 -65°; C8 on C9 equatorial; C14 on C13 equatorial; C16 on C17 equatorial | 4.4 |

**CNc1cn[nH]c1C[C@H]1CCC[C@@H]2CCC[C@H]21**

| conformer | shape | energy above the lowest (kJ/mol) |
| --- | --- | --- |
| 1 | C1-N2-C3-C4 1°; N6-C7-C8-C9 82°; C7-C8-C9-C10 62°; C8 on C9 axial; C14 on C13 equatorial; C16 on C17 equatorial | 0.0 |
| 2 | C1-N2-C3-C4 2°; N6-C7-C8-C9 60°; C7-C8-C9-C10 50°; C8 on C9 axial; C14 on C13 equatorial; C16 on C17 equatorial | 1.0 |
| 3 | C1-N2-C3-C4 9°; N6-C7-C8-C9 -101°; C7-C8-C9-C10 59°; C8 on C9 axial; C14 on C13 equatorial; C16 on C17 equatorial | 1.2 |
| 4 | C1-N2-C3-C4 -121°; N6-C7-C8-C9 -120°; C7-C8-C9-C10 63°; C8 on C9 axial; C14 on C13 equatorial; C16 on C17 equatorial | 2.2 |
| 5 | C1-N2-C3-C4 -8°; N6-C7-C8-C9 -57°; C7-C8-C9-C10 159°; C8 on C9 axial; C14 on C13 equatorial; C16 on C17 equatorial | 3.3 |

**CNc1cn[nH]c1NC(=O)Cc1noc(O[C@H](C)S(C)(=O)=O)n1**

| conformer | shape | energy above the lowest (kJ/mol) |
| --- | --- | --- |
| 1 | C1-N2-C3-C4 -60°; N6-C7-N8-C9 -1°; C7-N8-C9-O10 -1°; N8-C9-C11-C12 153°; C9-C11-C12-N13 120°; hydrogen bond N6-H···O10 2.18 Å | 0.0 |
| 2 | C1-N2-C3-C4 90°; N6-C7-N8-C9 10°; C7-N8-C9-O10 -5°; N8-C9-C11-C12 -27°; C9-C11-C12-N13 -112°; hydrogen bond N6-H···O10 2.22 Å; hydrogen bond N8-H···N23 2.01 Å | 0.3 |
| 3 | C1-N2-C3-C4 -68°; N6-C7-N8-C9 1°; C7-N8-C9-O10 0°; N8-C9-C11-C12 41°; C9-C11-C12-N13 -96°; hydrogen bond N6-H···O10 2.15 Å | 1.2 |
| 4 | C1-N2-C3-C4 -68°; N6-C7-N8-C9 -4°; C7-N8-C9-O10 3°; N8-C9-C11-C12 25°; C9-C11-C12-N13 -110°; hydrogen bond N6-H···O10 2.17 Å | 3.5 |

**CNc1cn[nH]n1**

| conformer | shape | energy above the lowest (kJ/mol) |
| --- | --- | --- |
| 1 | C1-N2-C3-C4 -168° | 0.0 |
| 2 | C1-N2-C3-C4 26° | 0.8 |